Isomers of C6H11NO, computed (gas phase, 298.15 K, ±0.008 eV):

| isomer | ΔH relative to the lowest isomer listed (eV) |
| --- | --- |
| C1C[C@H]2CCO[C@H]2N1 | 0.000 |
| C1C[C@H]2CCO[C@@H]2N1 | 0.661 |